## Conformers (computed, gas phase, atoms numbered as in the SMILES, hydrogens last, from a machine-learned potential, ±0.4 kJ/mol)

### CO[C@H]1CC[C@@H](OC(F)(F)F)CC1

| conformer | shape | energy above the lowest (kJ/mol) |
| --- | --- | --- |
| 1 | C1-O2-C3-C4 169°; C5-C6-O7-C8 -131°; C6-O7-C8-F9 -177°; O2 on C3 axial; O7 on C6 equatorial | 0.0 |
| 2 | C1-O2-C3-C4 71°; C5-C6-O7-C8 -133°; C6-O7-C8-F9 62°; O2 on C3 equatorial; O7 on C6 axial | 2.4 |
| 3 | C1-O2-C3-C4 171°; C5-C6-O7-C8 -171°; C6-O7-C8-F9 -78°; O2 on C3 axial; O7 on C6 equatorial | 3.4 |
| 4 | C1-O2-C3-C4 -67°; C5-C6-O7-C8 -67°; C6-O7-C8-F9 -41°; O2 on C3 equatorial; O7 on C6 axial | 12.7 |
| 5 | C1-O2-C3-C4 65°; C5-C6-O7-C8 -100°; C6-O7-C8-F9 178° | 22.9 |

### CO[C@H]1CC[C@@H]([SiH3])CC1

| conformer | shape | energy above the lowest (kJ/mol) |
| --- | --- | --- |
| 1 | C1-O2-C3-C4 167°; O2 on C3 axial; Si7 on C6 equatorial | 0.0 |
| 2 | C1-O2-C3-C4 173° | 22.9 |
| 3 | C1-O2-C3-C4 80° | 22.9 |
| 4 | C1-O2-C3-C4 78° | 24.3 |
| 5 | C1-O2-C3-C4 -58°; O2 on C3 axial; Si7 on C6 equatorial | 26.8 |

### CO[C@H]1CC[C@@H](c2ccc(F)cc2)CC1

| conformer | shape | energy above the lowest (kJ/mol) |
| --- | --- | --- |
| 1 | C1-O2-C3-C4 72°; C5-C6-C7-C8 178°; O2 on C3 equatorial; C7 on C6 axial | 0.0 |
| 2 | C1-O2-C3-C4 74°; C5-C6-C7-C8 64°; O2 on C3 equatorial; C7 on C6 axial | 5.3 |
| 3 | C1-O2-C3-C4 -70°; C5-C6-C7-C8 176°; O2 on C3 equatorial; C7 on C6 axial | 7.6 |
| 4 | C1-O2-C3-C4 68°; C5-C6-C7-C8 55° | 15.0 |
| 5 | C1-O2-C3-C4 159°; C5-C6-C7-C8 -122° | 15.2 |

### CO[C@H]1CC[C@@H](c2ccc([N+](=O)[O-])cc2)CC1

| conformer | shape | energy above the lowest (kJ/mol) |
| --- | --- | --- |
| 1 | C1-O2-C3-C4 170°; C5-C6-C7-C8 62°; C9-C10-N11-O12 0°; O2 on C3 axial; C7 on C6 equatorial | 0.0 |
| 2 | C1-O2-C3-C4 80°; C5-C6-C7-C8 66°; C9-C10-N11-O12 0° | 27.1 |
| 3 | C1-O2-C3-C4 171°; C5-C6-C7-C8 68°; C9-C10-N11-O12 -179° | 27.3 |
| 4 | C1-O2-C3-C4 65°; C5-C6-C7-C8 -133°; C9-C10-N11-O12 -180° | 27.5 |
| 5 | C1-O2-C3-C4 -66°; C5-C6-C7-C8 -121°; C9-C10-N11-O12 -2°; O2 on C3 axial; C7 on C6 equatorial | 28.7 |

### CO[C@H]1CC[C@H](c2ccncc2)CC1

| conformer | shape | energy above the lowest (kJ/mol) |
| --- | --- | --- |
| 1 | C1-O2-C3-C4 74°; C5-C6-C7-C8 118°; O2 on C3 equatorial; C7 on C6 equatorial | 0.0 |
| 2 | C1-O2-C3-C4 -62°; C5-C6-C7-C8 118°; O2 on C3 equatorial; C7 on C6 equatorial | 9.0 |
| 3 | C1-O2-C3-C4 172°; C5-C6-C7-C8 124° | 21.6 |
| 4 | C1-O2-C3-C4 172°; C5-C6-C7-C8 -52° | 25.8 |